A relaxed molecule: computed positions (pm); atoms in the order of the SMILES, hydrogens last

{"atoms": ["C", "C", "C", "C", "C", "C", "C", "C", "C", "C", "C", "Cl", "C", "C", "H", "H", "H", "H", "H", "H", "H", "H", "H", "H", "H", "H", "H", "H", "H"],
 "positions": [[152.4, -186.1, 106.0], [148.2, -190.6, -46.6], [230.6, -78.0, -106.7], [4.2, -187.7, -92.1], [-49.4, -94.5, -166.6], [-103.6, 2.7, -235.5], [-161.0, 128.1, -172.6], [-133.5, 136.6, -25.3], [-20.2, 202.3, 22.2], [10.5, 204.3, 157.7], [-73.8, 139.2, 246.7], [-36.2, 140.0, 415.9], [-187.7, 73.3, 202.3], [-216.5, 72.5, 66.4], [255.0, -193.4, 142.0], [95.0, -267.7, 149.8], [109.9, -92.1, 142.0], [190.6, -286.2, -78.9], [191.8, 18.6, -74.3], [334.3, -85.6, -74.3], [228.1, -80.3, -215.5], [-59.7, -267.6, -55.6], [-109.3, -5.0, -343.5], [-268.6, 130.9, -191.0], [-118.6, 215.0, -223.4], [45.6, 252.4, -47.7], [98.3, 255.4, 194.2], [-252.0, 23.5, 273.4], [-304.7, 20.4, 31.2]]}

Bonds of each atom but hydrogen, with their lengths:
C1: C2 152.7, H15 109.0, H16 109.0, H17 109.3
C2: C1 152.7, C3 151.9, C4 151.0, H18 109.5
C3: C2 151.9, H19 109.0, H20 108.9, H21 108.9
C4: C2 151.0, C5 130.8, H22 108.6
C5: C4 130.8, C6 130.9
C6: C5 130.9, C7 151.6, H23 108.4
C7: C6 151.6, C8 150.1, H24 109.2, H25 109.2
C8: C7 150.1, C9 139.3, C14 139.3
C9: C8 139.3, C10 138.9, H26 108.3
C10: C9 138.9, C11 138.8, H27 107.9
C11: C10 138.8, Cl12 173.3, C13 138.9
Cl12: C11 173.3
C13: C11 138.9, C14 138.9, H28 108.0
C14: C8 139.3, C13 138.9, H29 108.3

Double bonds: C4=C5, C5=C6
Aromatic bonds: C8:C9, C8:C14, C9:C10, C10:C11, C11:C13, C13:C14

SMILES: CC(C)C=C=CCc1ccc(Cl)cc1